Computed acidities of CC(=O)CNS(=O)(=O)CBr (gas phase, 298.15 K, ±0.02 eV):

ion formed                 atom  deprotonation enthalpy (eV)
CC(=O)C[N-]S(=O)(=O)CBr    N     14.547
CC(=O)[CH-]NS(=O)(=O)CBr   C     14.754
[CH2-]C(=O)CNS(=O)(=O)CBr  C     14.932
CC(=O)CNS(=O)(=O)[CH-]Br   C     15.319